## Geometry and vibrations, calculated (isolated molecules, Å, at the energy minimum)

### N#Cc1ccc([C@@H]2CC[C@@H](CF)C2)cc1, C13H14FN

Vibrational wavenumbers, cm⁻¹: 21, 37, 59, 92, 127, 149, 175, 234, 251, 280, 319, 381, 407, 441, 497, 514, 552, 564, 581, 637, 656, 730, 761, 798, 831, 854, 856, 875, 930, 943, 953, 976, 988, 992, 1005, 1025, 1040, 1088, 1119, 1141, 1150, 1177, 1198, 1201, 1220, 1233, 1262, 1274, 1288, 1312, 1323, 1329, 1336, 1338, 1349, 1387, 1396, 1420, 1442, 1492, 1497, 1513, 1519, 1549, 1607, 1660, 2279, 3021, 3032, 3043, 3049, 3054, 3061, 3098, 3102, 3108, 3112, 3181, 3196, 3207, 3211
Zero-point energy: 6.578 eV
Entropy at 298.15 K (vibrations below 60 cm^-1 counted as 60): 481.9 J/(mol K)
Rotational constants (GHz): 1.895, 0.248, 0.229

29
C13H14FN
N -5.56 -3.22 -0.08
C -4.60 -2.59 -0.05
C -3.40 -1.80 -0.01
C -3.11 -0.92 -1.05
C -1.94 -0.16 -1.00
C -1.06 -0.26 0.07
C 0.21 0.54 0.15
C 0.51 1.49 -1.01
C 1.95 1.91 -0.74
C 2.64 0.65 -0.17
C 3.52 0.96 1.02
F 2.75 1.46 2.06
C 1.48 -0.32 0.19
C -1.37 -1.15 1.11
C -2.52 -1.91 1.08
H -3.79 -0.83 -1.88
H -1.74 0.52 -1.81
H 0.18 1.14 1.07
H -0.18 2.33 -1.07
H 0.46 0.94 -1.96
H 2.46 2.30 -1.62
H 1.96 2.70 0.02
H 3.28 0.19 -0.92
H 4.02 0.06 1.39
H 4.27 1.71 0.78
H 1.40 -1.11 -0.56
H 1.63 -0.80 1.16
H -0.70 -1.23 1.95
H -2.75 -2.59 1.88

### NCC(=O)OC[N+](=O)[O-], C3H6N2O4

Vibrational wavenumbers, cm⁻¹: 47, 54, 72, 105, 218, 221, 327, 352, 380, 549, 569, 576, 683, 732, 854, 917, 920, 928, 1106, 1122, 1174, 1193, 1197, 1304, 1380, 1394, 1399, 1415, 1467, 1476, 1642, 1681, 1835, 3063, 3108, 3123, 3205, 3518, 3597
Zero-point energy: 3.032 eV
Entropy at 298.15 K (vibrations below 60 cm^-1 counted as 60): 403.8 J/(mol K)
Rotational constants (GHz): 4.308, 0.868, 0.844

15
C3H6N2O4
N -0.10 2.43 -1.55
C -0.78 1.50 -0.69
C -0.07 0.18 -0.49
O 0.97 -0.15 -0.97
O -0.80 -0.63 0.34
C -0.18 -1.82 0.69
N 0.86 -1.59 1.77
O 1.08 -0.45 2.14
O 1.39 -2.61 2.17
H 0.09 2.01 -2.45
H 0.80 2.67 -1.16
H -0.94 1.93 0.29
H -1.78 1.28 -1.09
H 0.36 -2.27 -0.13
H -0.91 -2.48 1.12